Computed proton affinities (isolated molecules, 298.15 K, ±0.019 eV)

CCN1CC1C#N

ion formed: atom | proton affinity (eV)
- CC[NH+]1CC1C#N: N | 9.091
- CCN1CC1C#[NH+]: N | 8.316

CN(C)N1CC1B(O)O

- CN(C)[NH+]1CC1B(O)O: N | 9.725
- C[NH+](C)N1CC1B(O)O: N | 9.585
- CN(C)N1CC1B(O)[OH2+]: O | 7.819

CN(C)N1CC1Cl

- C[NH+](C)N1CC1Cl: N | 9.575
- CN(C)[NH+]1CC1Cl: N | 9.346

CN1CC1C(=O)O

- C[NH+]1CC1C(=O)O: N | 9.530
- CN1CC1C(O)=[OH+]: O | 8.760

CN1CC1S(C)(=O)=O

- C[NH+]1CC1S(C)(=O)=O: N | 9.400

COC(=O)N1CC1

- COC(=[OH+])N1CC1: O | 8.806
- C[OH+]C(=O)N1CC1: O | 7.968

COC(=O)N1CC1N

- COC(=O)N1CC1[NH3+]: N | 9.207
- COC(=[OH+])N1CC1N: O | 9.129

COC1CN1CC#N

- COC1C[NH+]1CC#N: N | 9.216
- COC1CN1CC#[NH+]: N | 8.260
- C[OH+]C1CN1CC#N: O | 8.093

COCC1CN1[N+](=O)[O-]

- COCC1C[NH+]1[N+](=O)[O-]: N | 8.791
- C[OH+]CC1CN1[N+](=O)[O-]: O | 8.536

COCN1CC1

- COC[NH+]1CC1: N | 9.653
- C[OH+]CN1CC1: O | 8.502

CP(C)C1CN1S

- C[PH+](C)C1CN1S: P | 9.771
- CP(C)C1C[NH+]1S: N | 9.450
- CP(C)C1CN1[SH2+]: S | 8.487

CP(C)N1CC1

- C[PH+](C)N1CC1: P | 9.994
- CP(C)[NH+]1CC1: N | 9.783